## Conformers (calculated, isolated molecules, atoms numbered as in the SMILES, hydrogens last, ±0.4 kJ/mol)

### CC(=O)O[C@H](CN)C(=O)NCC(F)(F)F

conformer: shape | ΔE (kJ/mol)
1: C1-C2-O4-C5 179°; C2-O4-C5-C6 -86°; O4-C5-C6-N7 -63°; C5-C6-N7-H22 -66°; O4-C5-C8-O9 175° | 0.0
2: C1-C2-O4-C5 179°; C2-O4-C5-C6 -85°; O4-C5-C6-N7 169°; C5-C6-N7-H22 -66°; O4-C5-C8-O9 -179°; hydrogen bond N7-H···O9 2.29 Å | 2.7
3: C1-C2-O4-C5 172°; C2-O4-C5-C6 -150°; O4-C5-C6-N7 64°; C5-C6-N7-H22 169°; O4-C5-C8-O9 110°; hydrogen bond N10-H···O3 2.02 Å | 3.0
4: C1-C2-O4-C5 -179°; C2-O4-C5-C6 -86°; O4-C5-C6-N7 166°; C5-C6-N7-H22 -73°; O4-C5-C8-O9 -16°; hydrogen bond N10-H···N7 2.00 Å | 3.6
5: C1-C2-O4-C5 -177°; C2-O4-C5-C6 -87°; O4-C5-C6-N7 -53°; C5-C6-N7-H22 68°; O4-C5-C8-O9 -95°; hydrogen bond N10-H···N7 1.97 Å | 4.4

### CC(=O)OC[C@H](C(=O)NCC(C)(C)C)C(C)C

1: C1-C2-O4-C5 -179°; C2-O4-C5-C6 -79°; O4-C5-C6-C7 -53°; C5-C6-C7-O8 -62°; C6-C7-N9-C10 -179° | 0.0
2: C1-C2-O4-C5 170°; C2-O4-C5-C6 -95°; O4-C5-C6-C7 63°; C5-C6-C7-O8 -87°; C6-C7-N9-C10 -169° | 7.1
3: C1-C2-O4-C5 179°; C2-O4-C5-C6 77°; O4-C5-C6-C7 175°; C5-C6-C7-O8 -58°; C6-C7-N9-C10 -173° | 8.2
4: C1-C2-O4-C5 179°; C2-O4-C5-C6 -83°; O4-C5-C6-C7 -73°; C5-C6-C7-O8 -141°; C6-C7-N9-C10 -179° | 9.9
5: C1-C2-O4-C5 179°; C2-O4-C5-C6 -175°; O4-C5-C6-C7 -75°; C5-C6-C7-O8 -146°; C6-C7-N9-C10 175° | 11.5